**Calculated bond lengths and angles (gas phase, atoms numbered as in the SMILES, hydrogens last)**

**NN[C@@]1(OC(F)(F)F)CNCC[C@H]1[N+](=O)[O-]**

| bond | length (Å) |
| --- | --- |
| N1-N2 | 1.421 |
| N2-C3 | 1.417 |
| C3-O4 | 1.480 |
| O4-C5 | 1.332 |
| C5-F6 | 1.339 |
| C5-F7 | 1.343 |
| C5-F8 | 1.323 |
| C3-C9 | 1.542 |
| C9-N10 | 1.444 |
| N10-C11 | 1.453 |
| C11-C12 | 1.527 |
| C12-C13 | 1.529 |
| C13-N14 | 1.507 |
| N14=O15 | 1.216 |
| N14-O16 | 1.224 |
| C13-C3 | 1.534 |
| N1-H17 | 1.014 |
| N1-H18 | 1.009 |
| N2-H19 | 1.010 |
| C9-H20 | 1.091 |
| C9-H21 | 1.085 |
| N10-H22 | 1.012 |
| C11-H23 | 1.093 |
| C11-H24 | 1.089 |
| C12-H25 | 1.090 |
| C12-H26 | 1.091 |
| C13-H27 | 1.088 |

| angle | value (degrees) |
| --- | --- |
| N1-N2-C3 | 112.7 |
| N2-C3-O4 | 115.2 |
| N2-C3-C9 | 110.8 |
| N2-C3-C13 | 112.3 |
| O4-C3-C9 | 99.8 |
| O4-C3-C13 | 111.2 |
| C9-C3-C13 | 106.6 |
| C3-O4-C5 | 123.3 |
| O4-C5-F6 | 113.1 |
| O4-C5-F7 | 113.5 |
| O4-C5-F8 | 108.2 |
| F6-C5-F7 | 106.5 |
| F6-C5-F8 | 107.7 |
| F7-C5-F8 | 107.6 |

**NN[C@@]1(OCCC(F)F)SCS[C@@H]2SCC[C@@H](N)[C@@H](C(=O)O)[C@H]21**

| bond | length (Å) |
| --- | --- |
| N1-N2 | 1.415 |
| N2-C3 | 1.427 |
| C3-O4 | 1.425 |
| O4-C5 | 1.414 |
| C5-C6 | 1.515 |
| C6-C7 | 1.509 |
| C7-F8 | 1.362 |
| C7-F9 | 1.361 |
| C3-S10 | 1.850 |
| S10-C11 | 1.800 |
| C11-S12 | 1.798 |
| S12-C13 | 1.811 |
| C13-S14 | 1.809 |
| S14-C15 | 1.808 |
| C15-C16 | 1.522 |
| C16-C17 | 1.524 |
| C17-N18 | 1.473 |
| C17-C19 | 1.544 |
| C19-C20 | 1.527 |
| C20=O21 | 1.208 |
| C20-O22 | 1.329 |
| C19-C23 | 1.550 |
| C23-C3 | 1.550 |
| C23-C13 | 1.537 |
| N1-H24 | 1.016 |
| N1-H25 | 1.011 |
| N2-H26 | 1.010 |
| C5-H27 | 1.096 |
| C5-H28 | 1.092 |
| C6-H29 | 1.090 |
| C6-H30 | 1.090 |
| C7-H31 | 1.090 |
| C11-H32 | 1.091 |
| C11-H33 | 1.088 |
| C13-H34 | 1.088 |
| C15-H35 | 1.090 |
| C15-H36 | 1.089 |
| C16-H37 | 1.095 |
| C16-H38 | 1.092 |
| C17-H39 | 1.095 |
| N18-H40 | 1.013 |
| N18-H41 | 1.012 |
| C19-H42 | 1.095 |
| O22-H43 | 0.989 |
| C23-H44 | 1.091 |

| angle | value (degrees) |
| --- | --- |
| N1-N2-C3 | 121.5 |
| N2-C3-O4 | 113.1 |
| N2-C3-S10 | 115.3 |
| N2-C3-C23 | 110.7 |
| O4-C3-S10 | 102.3 |
| O4-C3-C23 | 103.1 |
| S10-C3-C23 | 111.4 |
| C3-O4-C5 | 117.1 |
| O4-C5-C6 | 107.2 |
| C5-C6-C7 | 113.0 |
| C6-C7-F8 | 109.7 |
| C6-C7-F9 | 110.8 |
| F8-C7-F9 | 106.3 |
| C3-S10-C11 | 99.3 |

**NN[C@@]1(OCCC(F)F)SCS[C@@H]2SCC[C@H](N)[C@H](C(=O)O)[C@H]21**

| bond | length (Å) |
| --- | --- |
| N1-N2 | 1.427 |
| N2-C3 | 1.450 |
| C3-O4 | 1.398 |
| O4-C5 | 1.428 |
| C5-C6 | 1.514 |
| C6-C7 | 1.503 |
| C7-F8 | 1.363 |
| C7-F9 | 1.361 |
| C3-S10 | 1.847 |
| S10-C11 | 1.796 |
| C11-S12 | 1.825 |
| S12-C13 | 1.820 |
| C13-S14 | 1.790 |
| S14-C15 | 1.801 |
| C15-C16 | 1.516 |
| C16-C17 | 1.525 |
| C17-N18 | 1.472 |
| C17-C19 | 1.557 |
| C19-C20 | 1.539 |
| C20=O21 | 1.209 |
| C20-O22 | 1.330 |
| C19-C23 | 1.552 |
| C23-C3 | 1.562 |
| C23-C13 | 1.548 |
| N1-H24 | 1.010 |
| N1-H25 | 1.014 |
| N2-H26 | 1.015 |
| C5-H27 | 1.090 |
| C5-H28 | 1.088 |
| C6-H29 | 1.090 |
| C6-H30 | 1.090 |
| C7-H31 | 1.089 |
| C11-H32 | 1.088 |
| C11-H33 | 1.088 |
| C13-H34 | 1.088 |
| C15-H35 | 1.089 |
| C15-H36 | 1.092 |
| C16-H37 | 1.092 |
| C16-H38 | 1.095 |
| C17-H39 | 1.093 |
| N18-H40 | 1.012 |
| N18-H41 | 1.013 |
| C19-H42 | 1.090 |
| O22-H43 | 0.985 |
| C23-H44 | 1.090 |

| angle | value (degrees) |
| --- | --- |
| N1-N2-C3 | 113.0 |
| N2-C3-O4 | 108.5 |
| N2-C3-S10 | 104.4 |
| N2-C3-C23 | 118.4 |
| O4-C3-S10 | 111.7 |
| O4-C3-C23 | 102.9 |
| S10-C3-C23 | 111.0 |
| C3-O4-C5 | 117.8 |
| O4-C5-C6 | 105.1 |
| C5-C6-C7 | 112.5 |
| C6-C7-F8 | 110.5 |
| C6-C7-F9 | 110.7 |
| F8-C7-F9 | 106.7 |
| C3-S10-C11 | 98.8 |

**NN[C@@]1(OCc2ccccc2)CSCCc2ncnnc2C1**

| bond | length (Å) |
| --- | --- |
| N1-N2 | 1.418 |
| N2-C3 | 1.454 |
| C3-O4 | 1.418 |
| O4-C5 | 1.426 |
| C5-C6 | 1.507 |
| C6:C7 | 1.394 |
| C7:C8 | 1.389 |
| C8:C9 | 1.392 |
| C9:C10 | 1.390 |
| C10:C11 | 1.392 |
| C3-C12 | 1.535 |
| C12-S13 | 1.808 |
| S13-C14 | 1.809 |
| C14-C15 | 1.533 |
| C15-C16 | 1.500 |
| C16:N17 | 1.327 |
| N17:C18 | 1.337 |
| C18:N19 | 1.325 |
| N19:N20 | 1.332 |
| N20:C21 | 1.332 |
| C21-C22 | 1.493 |
| C22-C3 | 1.537 |
| C11:C6 | 1.393 |
| C21:C16 | 1.410 |
| N1-H23 | 1.016 |
| N1-H24 | 1.010 |
| N2-H25 | 1.009 |
| C5-H26 | 1.091 |
| C5-H27 | 1.090 |
| C7-H28 | 1.081 |
| C8-H29 | 1.081 |
| C9-H30 | 1.081 |
| C10-H31 | 1.081 |
| C11-H32 | 1.083 |
| C12-H33 | 1.092 |
| C12-H34 | 1.088 |
| C14-H35 | 1.091 |
| C14-H36 | 1.090 |
| C15-H37 | 1.090 |
| C15-H38 | 1.090 |
| C18-H39 | 1.081 |
| C22-H40 | 1.087 |
| C22-H41 | 1.088 |

| angle | value (degrees) |
| --- | --- |
| N1-N2-C3 | 117.9 |
| N2-C3-O4 | 108.9 |
| N2-C3-C12 | 105.1 |
| N2-C3-C22 | 115.7 |
| O4-C3-C12 | 113.0 |
| O4-C3-C22 | 102.1 |
| C12-C3-C22 | 112.2 |
| C3-O4-C5 | 116.7 |
| O4-C5-C6 | 113.3 |
| C5-C6-C7 | 120.6 |
| C5-C6-C11 | 120.2 |
| C7-C6-C11 | 119.2 |
| C6-C7-C8 | 120.3 |
| C7-C8-C9 | 120.2 |

**NN[C@@]1(Oc2cnc[nH]2)CC[C@@H](F)N1**

| bond | length (Å) |
| --- | --- |
| N1-N2 | 1.423 |
| N2-C3 | 1.459 |
| C3-O4 | 1.438 |
| O4-C5 | 1.358 |
| C5:C6 | 1.364 |
| C6:N7 | 1.380 |
| N7:C8 | 1.310 |
| C8:N9 | 1.363 |
| C3-C10 | 1.523 |
| C10-C11 | 1.525 |
| C11-C12 | 1.519 |
| C12-F13 | 1.401 |
| C12-N14 | 1.424 |
| N14-C3 | 1.435 |
| N9:C5 | 1.372 |
| N1-H15 | 1.017 |
| N1-H16 | 1.010 |
| N2-H17 | 1.014 |
| C6-H18 | 1.075 |
| C8-H19 | 1.076 |
| N9-H20 | 1.007 |
| C10-H21 | 1.089 |
| C10-H22 | 1.086 |
| C11-H23 | 1.086 |
| C11-H24 | 1.090 |
| C12-H25 | 1.087 |
| N14-H26 | 1.007 |

| angle | value (degrees) |
| --- | --- |
| N1-N2-C3 | 114.3 |
| N2-C3-O4 | 105.3 |
| N2-C3-C10 | 114.6 |
| N2-C3-N14 | 113.6 |
| O4-C3-C10 | 112.6 |
| O4-C3-N14 | 107.3 |
| C10-C3-N14 | 103.5 |
| C3-O4-C5 | 116.6 |
| O4-C5-C6 | 130.2 |
| O4-C5-N9 | 123.2 |
| C6-C5-N9 | 106.5 |
| C5-C6-N7 | 109.6 |
| C6-N7-C8 | 105.6 |
| N7-C8-N9 | 112.0 |

**NN[C@@]1(S(N)(=O)=O)N[C@@]2(OC(F)(F)F)CCNC[C@H]2C[C@@H]1F**

| bond | length (Å) |
| --- | --- |
| N1-N2 | 1.425 |
| N2-C3 | 1.466 |
| C3-S4 | 1.841 |
| S4-N5 | 1.623 |
| S4=O6 | 1.430 |
| S4=O7 | 1.431 |
| C3-N8 | 1.425 |
| N8-C9 | 1.447 |
| C9-O10 | 1.471 |
| O10-C11 | 1.334 |
| C11-F12 | 1.325 |
| C11-F13 | 1.336 |
| C11-F14 | 1.347 |
| C9-C15 | 1.520 |
| C15-C16 | 1.541 |
| C16-N17 | 1.462 |
| N17-C18 | 1.448 |
| C18-C19 | 1.550 |
| C19-C20 | 1.525 |
| C20-C21 | 1.504 |
| C21-F22 | 1.394 |
| C21-C3 | 1.524 |
| C19-C9 | 1.533 |
| N1-H23 | 1.009 |
| N1-H24 | 1.014 |
| N2-H25 | 1.017 |
| N5-H26 | 1.012 |
| N5-H27 | 1.011 |
| N8-H28 | 1.015 |
| C15-H29 | 1.091 |
| C15-H30 | 1.090 |
| C16-H31 | 1.087 |
| C16-H32 | 1.092 |
| N17-H33 | 1.009 |
| C18-H34 | 1.094 |
| C18-H35 | 1.089 |
| C19-H36 | 1.088 |
| C20-H37 | 1.090 |
| C20-H38 | 1.091 |
| C21-H39 | 1.089 |

| angle | value (degrees) |
| --- | --- |
| N1-N2-C3 | 112.2 |
| N2-C3-S4 | 107.2 |
| N2-C3-N8 | 114.2 |
| N2-C3-C21 | 105.4 |
| S4-C3-N8 | 106.1 |
| S4-C3-C21 | 110.4 |
| N8-C3-C21 | 113.5 |
| C3-S4-N5 | 109.7 |
| C3-S4-O6 | 105.8 |
| C3-S4-O7 | 105.2 |
| N5-S4-O6 | 108.1 |
| N5-S4-O7 | 106.9 |
| O6-S4-O7 | 120.8 |
| C3-N8-C9 | 121.9 |